# Bond strengths, computed (gas phase, 298.15 K, ±0.019 eV)

## CC(Cl)Oc1ccccc1

bond	radicals formed	bond dissociation enthalpy (eV)
C-H	CC(Cl)Oc1cc[c]cc1 + [H]	4.930
C-H	CC(Cl)Oc1[c]cccc1 + [H]	4.891
C-H	CC(Cl)Oc1c[c]ccc1 + [H]	4.886
C-H	[CH2]C(Cl)Oc1ccccc1 + [H]	4.453
C-O	CC([O])Cl + [c]1ccccc1	4.386
C-H	C[C](Cl)Oc1ccccc1 + [H]	4.155
C-C	[CH3] + Cl[CH]Oc1ccccc1	3.914
C-Cl	C[CH]Oc1ccccc1 + [Cl]	3.618
C-O	C[CH]Cl + [O]c1ccccc1	2.919

## CC(Cl)S(C)(=O)=O

bond	radicals formed	bond dissociation enthalpy (eV)
C-H	[CH2]S(=O)(=O)C(C)Cl + [H]	4.551
C-H	[CH2]C(Cl)S(C)(=O)=O + [H]	4.459
C-H	C[C](Cl)S(C)(=O)=O + [H]	4.175
C-C	[CH3] + CS(=O)(=O)[CH]Cl	3.921
C-Cl	C[CH]S(C)(=O)=O + [Cl]	3.552
C-S	CC(Cl)[S](=O)=O + [CH3]	3.174
C-S	C[CH]Cl + C[S](=O)=O	2.872

## CC(Cl)[N+](=O)[O-]

bond	radicals formed	bond dissociation enthalpy (eV)
C-H	[CH2]C(Cl)[N+](=O)[O-] + [H]	4.465
C-H	C[C](Cl)[N+](=O)[O-] + [H]	4.028
C-C	[CH3] + O=[N+]([O-])[CH]Cl	3.795
C-Cl	C[CH][N+](=O)[O-] + [Cl]	3.285
C-N	C[CH]Cl + O=[N+][O-]	2.357